# Isomers (computed, isolated molecules, 298.15 K)

## C5H6FN (±0.007 eV)

| isomer | enthalpy above the lowest of these (eV) |
| --- | --- |
| C/C(F)=C\CC#N | 0.078 |
| C/C(F)=C/CC#N | 0.000 |

## C4H5NO2S (±0.008 eV)

| isomer | enthalpy above the lowest of these (eV) |
| --- | --- |
| CS(=O)(=O)/C=C\C#N | 0.139 |
| CS(=O)(=O)/C=C/C#N | 0.000 |

## C8H11NO2 (±0.009 eV)

| isomer | enthalpy above the lowest of these (eV) |
| --- | --- |
| C#CC[C@@H]1NC(=O)[C@@H]1CCO | 0.033 |
| C#CC[C@@H]1NC(=O)[C@H]1CCO | 0.000 |

## C9H12N2O (±0.02 eV)

| isomer | enthalpy above the lowest of these (eV) |
| --- | --- |
| CN(C)c1ccccc1C(N)=O | 0.430 |
| CC(=O)c1ccnc(N(C)C)c1 | 0.911 |
| c1onc2c1[C@@H]1CCCCN[C@H]21 | 4.013 |
| NC[C@@H](C=O)Cc1ccncc1 | 1.154 |
| C/N=C(/O)Cc1ccc(N)cc1 | 0.683 |
| C[C@@H](N)NC(=O)c1ccccc1 | 0.000 |

## C14H18OS (±0.011 eV)

| isomer | enthalpy above the lowest of these (eV) |
| --- | --- |
| C=C[C@@H](S/C=C/COC)c1ccc(C)cc1 | 0.032 |
| C=C[C@@H](S/C=C\COC)c1ccc(C)cc1 | 0.000 |

## C6H10S (±0.007 eV)

| isomer | enthalpy above the lowest of these (eV) |
| --- | --- |
| C1CC[C@H]2S[C@H]2C1 | 0.000 |
| C1CC[C@@H]2S[C@H]2C1 | 1.115 |

## C11H16N2OS (±0.011 eV)

| isomer | enthalpy above the lowest of these (eV) |
| --- | --- |
| CC(C)(C)[C@@]1(/C=N\O)CCc2nscc21 | 0.102 |
| CC(C)(C)[C@@]1(/C=N/O)CCc2nscc21 | 0.000 |

## C13H20FN3O3S (±0.013 eV)

| isomer | enthalpy above the lowest of these (eV) |
| --- | --- |
| N#C[C@@H]1CCCO[C@@H]1S(=O)(=O)N[C@@H]1N[C@@H]2CCC[C@H]2[C@@H]1F | 0.556 |
| N#C[C@@H]1CCCO[C@@H]1S(=O)(=O)N[C@@H]1N[C@@H]2CCC[C@@H]2[C@H]1F | 0.000 |
| N#C[C@@H]1CCCO[C@@H]1S(=O)(=O)N[C@@H]1N[C@H]2CCC[C@@H]2[C@@H]1F | 0.572 |
| N#C[C@@H]1CCCO[C@@H]1S(=O)(=O)N[C@H]1N[C@H]2CCC[C@@H]2[C@@H]1F | 0.397 |